## Tautomers (computed, gas phase, 298.15 K, ±1.4 to 4 kJ/mol)

| tautomer A | tautomer B | ΔH (A to B) (kJ/mol) | ΔG (A to B) (kJ/mol) |
| --- | --- | --- | --- |
| COc1c(S)ccc(O)c1NC(C)=O | COC1=C(S)CCC(=O)C1=NC(C)=O | 120.6 | 117.1 |
| COc1c(S)ccc(O)c1NC(C)=O | COC1=C(S)C=CC(=O)C1N=C(C)O | 138.7 | 138.9 |
| COc1c(S)ccc(O)c1NC(C)=O | C=C(O)N=C1C(O)=CC=C(S)C1OC | 207.8 | 211.6 |
| COc1c(S)ccc(O)c1NC(C)=O | COC1C(=S)C=CC(O)=C1N=C(C)O | 149.5 | 152.9 |
| COc1c(S)nn(C(F)F)c1NS(=O)(=O)c1ccccc1 | COc1c(S)[nH]n(C(F)F)c1=NS(=O)(=O)c1ccccc1 | 57.8 | 59.0 |
| COc1c(S)nn(C(F)F)c1NS(=O)(=O)c1ccccc1 | COc1c(NS(=O)(=O)c2ccccc2)n(C(F)F)[nH]c1=S | 23.1 | 27.5 |
| COc1c(S)nn(C(F)F)c1NS(=O)(=O)c1ccccc1 | COC1C(=S)NN(C(F)F)C1=NS(=O)(=O)c1ccccc1 | 63.1 | 65.9 |
| COc1c(S)nn(C(F)F)c1NS(=O)(=O)c1ccccc1 | COC1C(S)=NN(C(F)F)C1=NS(=O)(=O)c1ccccc1 | 41.5 | 42.6 |
| COc1c[nH]c(C=Cc2nc3c([nH]2)CCNC3)c1 | COc1c[nH]c(C=Cc2nc3c([nH]2)CNCC3)c1 | 26.6 | 23.2 |
| COc1c[nH]c(C=Cc2nc3c([nH]2)CCNC3)c1 | COC1=CC(=CCc2nc3c([nH]2)CCNC3)N=C1 | 52.2 | 51.2 |
| COc1c[nH]c(C=Cc2nc3c([nH]2)CCNC3)c1 | COc1c[nH]c(CC=C2N=C3CCNCC3=N2)c1 | 73.5 | 71.9 |
| COc1c[nH]c(Oc2ccccc2)n1 | COc1cnc(Oc2ccccc2)[nH]1 | 10.4 | 11.8 |
| COc1c[nH]nc1C#N | COc1cn[nH]c1C#N | 1.0 | 0.6 |
| COc1c[nH]nc1S(=O)(=O)NC(C)(c1cc[nH]c1)[N+](=O)[O-] | COc1cn[nH]c1S(=O)(=O)NC(C)(c1cc[nH]c1)[N+](=O)[O-] | -4.5 | -5.0 |
| COc1c[nH]nn1 | COc1cnn[nH]1 | 8.1 | 8.1 |
| COc1c[nH]nn1 | COc1cn[nH]n1 | -17.8 | -17.6 |
| COc1cc(C(=CON=CC2CCCCN2)NC(C)=O)[nH]n1 | COc1cc(C(=CON=CC2CCCCN2)N=C(C)O)n[nH]1 | 73.1 | 71.4 |
| COc1cc(C(=CON=CC2CCCCN2)NC(C)=O)[nH]n1 | C=C(O)NC(=CON=CC1CCCCN1)c1cc(OC)n[nH]1 | 109.1 | 105.6 |
| COc1cc(C(=CON=CC2CCCCN2)NC(C)=O)[nH]n1 | COc1cc(C(=CON=CC2CCCCN2)NC(C)=O)n[nH]1 | 37.7 | 32.2 |
| COc1cc(C(=CON=CC2CCCCN2)NC(C)=O)[nH]n1 | C=C(O)NC(=CON=CC1CCCCN1)c1cc(OC)[nH]n1 | 126.9 | 128.8 |
| COc1cc(C(=O)C2CCCSC2)cc(C(C)(C)C)c1 | COc1cc(C(O)=C2CCCSC2)cc(C(C)(C)C)c1 | 55.3 | 54.4 |
| COc1cc(C(=O)N(c2ccccn2)[Si](C)(C)C)n[nH]1 | COc1cc(C(=O)N(c2ccccn2)[Si](C)(C)C)[nH]n1 | -20.8 | -20.2 |
| COc1cc(C(=O)N(c2ccccn2)[Si](C)(C)C)n[nH]1 | COC1=CC(C(=O)N(c2ccccn2)[Si](C)(C)C)N=N1 | 111.2 | 111.9 |
| COc1cc(C(=O)N(c2ccccn2)[Si](C)(C)C)n[nH]1 | COC1=CC(=C(O)N(c2ccccn2)[Si](C)(C)C)N=N1 | 85.6 | 88.5 |
| COc1cc(C(=O)O)cc(C(=O)NC2CCCC(N(C)C)CN2)c1 | COc1cc(C(=O)O)cc(C(O)=NC2CCCC(N(C)C)CN2)c1 | 40.9 | 42.9 |
| COc1cc(C(F)(F)F)cnc1O | COc1cc(C(F)(F)F)c[nH]c1=O | -3.7 | -4.0 |
| COc1cc(C(F)(F)F)cnc1O | COC1C=C(C(F)(F)F)C=NC1=O | 124.0 | 121.0 |